A relaxed molecule, calculated positions (bohr). Atoms in no particular order

16
C4H9NOS
H -5.922 -0.483 2.877
C 0.139 1.660 0.331
H -2.660 -4.188 1.878
N -1.083 -2.529 -1.558
H -0.233 -4.234 -1.743
H 2.502 4.375 -1.538
H 1.413 -2.040 1.688
C -0.106 -1.146 0.649
O 4.609 1.448 0.011
H 6.055 1.826 -1.009
S -5.545 -0.913 0.412
C -2.572 -2.471 0.773
H 0.326 2.551 2.183
H -1.561 2.397 -0.565
C 2.409 2.330 -1.269
H 2.230 1.426 -3.118

Bonds of each atom but hydrogen, with their lengths:
C2: C8 2.835, H13 2.064, H14 2.058, C15 2.857
N4: H5 1.914, C8 2.782, C12 2.767
C8: C2 2.835, N4 2.782, H7 2.046, C12 2.802
O9: H10 1.809, C15 2.694
S11: H1 2.530, C12 3.376
C12: H3 2.044, N4 2.767, C8 2.802, S11 3.376
C15: C2 2.857, H6 2.065, O9 2.694, H16 2.066

SMILES: OCC[C@@H]1N[C@@H]1S

Atoms in the order of the SMILES: O9, C15, C2, C8, N4, C12, S11